## Reaction energies, computed (gas phase, 298.15 K, machine-learned potential, ±3 kJ/mol)

reaction: type | reaction enthalpy (kJ/mol) | ΔG (kJ/mol)
Cc1ccccc1CCO + nitric acid, O[N+](=O)[O-] ⇌ Cc1ccc([N+](=O)[O-])cc1CCO + water, O: nitration of the aromatic ring with nitric acid | -129 | -124
NCC(O)=CC(=O)CCCl + hydrogen, [H][H] ⇌ NCC(O)CC(=O)CCCl: hydrogenation of the C=C bond | -64 | -25
CC(=O)c1cccnc1C(=O)OO + methylamine, CN ⇌ CN=C(C)c1cccnc1C(=O)OO + water, O: imine formation with methylamine | -10 | -6
C#CCC=CC=NC(=O)O + methane, C ⇌ C#CCC=CC + C=NC(=O)O: exchange of groups with methane | 54 | 44